Calculated conformers of CCO[C@@H]1CCC[C@@H](C(=O)Nc2cc(/N=C\c3ccsn3)co2)C1 (gas phase, atoms numbered as in the SMILES, hydrogens last, ±0.004 eV)

conformer	shape	ΔE (eV)
1	C1-C2-O3-C4 -156°; C2-O3-C4-C5 -69°; C7-C8-C9-O10 32°; C8-C9-N11-C12 16°; C9-N11-C12-C13 -36°; O3 on C4 axial; C9 on C8 equatorial	0.000
2	C1-C2-O3-C4 -170°; C2-O3-C4-C5 -69°; C7-C8-C9-O10 69°; C8-C9-N11-C12 179°; C9-N11-C12-C13 -3°; O3 on C4 axial; C9 on C8 equatorial	0.032
3	C1-C2-O3-C4 177°; C2-O3-C4-C5 -164°; C7-C8-C9-O10 17°; C8-C9-N11-C12 -3°; C9-N11-C12-C13 -145°; O3 on C4 axial; C9 on C8 equatorial	0.114
4	C1-C2-O3-C4 -83°; C2-O3-C4-C5 -92°; C7-C8-C9-O10 95°; C8-C9-N11-C12 -6°; C9-N11-C12-C13 17°; O3 on C4 axial; C9 on C8 equatorial	0.208
5	C1-C2-O3-C4 -179°; C2-O3-C4-C5 -156°; C7-C8-C9-O10 57°; C8-C9-N11-C12 179°; C9-N11-C12-C13 1°	0.277